Conformers (computed, gas phase, atoms numbered as in the SMILES, hydrogens last, ±0.1 kcal/mol)

CS[C@@H]1CCC[C@H](O)C1:

conformer,shape,energy above the lowest (kcal/mol)
1,C1-S2-C3-C4 -178°; C6-C7-O8-H21 -76°; S2 on C3 axial; O8 on C7 axial,0.00
2,C1-S2-C3-C4 -171°; C6-C7-O8-H21 56°; S2 on C3 equatorial; O8 on C7 equatorial,0.49
3,C1-S2-C3-C4 -68°; C6-C7-O8-H21 56°; S2 on C3 equatorial; O8 on C7 equatorial,0.58
4,C1-S2-C3-C4 70°; C6-C7-O8-H21 59°; S2 on C3 equatorial; O8 on C7 equatorial,0.93
5,C1-S2-C3-C4 65°; C6-C7-O8-H21 -61°; S2 on C3 equatorial; O8 on C7 equatorial,1.19

CNCC1CC1:

conformer,shape,energy above the lowest (kcal/mol)
1,C1-N2-C3-C4 176°; N2-C3-C4-C5 -155°,0.00
2,C1-N2-C3-C4 72°; N2-C3-C4-C5 -162°,0.74
3,C1-N2-C3-C4 -174°; N2-C3-C4-C5 -148°,1.01
4,C1-N2-C3-C4 -59°; N2-C3-C4-C5 90°,1.25
5,C1-N2-C3-C4 -70°; N2-C3-C4-C5 -146°,1.53

N#C[C@@H]1C[C@H](S)CCC1=O:

conformer,shape,energy above the lowest (kcal/mol)
1,C4-C5-S6-H15 -63°,0.00
2,C4-C5-S6-H15 179°,0.49
3,C4-C5-S6-H15 -58°,1.14
4,C4-C5-S6-H15 43°,2.09
5,C4-C5-S6-H15 -67°,3.02

OCBCc1ccccc1:

conformer,shape,energy above the lowest (kcal/mol)
1,H11-O1-C2-B3 177°; O1-C2-B3-C4 4°; C2-B3-C4-C5 93°; B3-C4-C5-C6 93°,0.00
2,H11-O1-C2-B3 180°; O1-C2-B3-C4 7°; C2-B3-C4-C5 91°; B3-C4-C5-C6 89°,0.01
3,H11-O1-C2-B3 48°; O1-C2-B3-C4 4°; C2-B3-C4-C5 94°; B3-C4-C5-C6 -80°,1.30
4,H11-O1-C2-B3 180°; O1-C2-B3-C4 -179°; C2-B3-C4-C5 -1°; B3-C4-C5-C6 89°,1.81
5,H11-O1-C2-B3 -40°; O1-C2-B3-C4 3°; C2-B3-C4-C5 -176°; B3-C4-C5-C6 85°,2.99

CNc1nsc(OC)c1C(F)(F)F:

conformer,shape,energy above the lowest (kcal/mol)
1,C1-N2-C3-N4 10°; S5-C6-O7-C8 0°; C6-C9-C10-F11 99°,0.00
2,C1-N2-C3-N4 10°; S5-C6-O7-C8 108°; C6-C9-C10-F11 -141°,3.00
3,C1-N2-C3-N4 130°; S5-C6-O7-C8 1°; C6-C9-C10-F11 138°,4.47
4,C1-N2-C3-N4 134°; S5-C6-O7-C8 0°; C6-C9-C10-F11 135°,4.50
5,C1-N2-C3-N4 -125°; S5-C6-O7-C8 117°; C6-C9-C10-F11 -142°,7.26

CCc1ccc(NC(=O)CSC)cc1C(F)F:

conformer,shape,energy above the lowest (kcal/mol)
1,C1-C2-C3-C4 -80°; C5-C6-N7-C8 178°; C6-N7-C8-O9 1°; N7-C8-C10-S11 29°; C8-C10-S11-C12 67°,0.00
2,C1-C2-C3-C4 -81°; C5-C6-N7-C8 -2°; C6-N7-C8-O9 1°; N7-C8-C10-S11 28°; C8-C10-S11-C12 67°,0.24
3,C1-C2-C3-C4 89°; C5-C6-N7-C8 4°; C6-N7-C8-O9 -2°; N7-C8-C10-S11 -28°; C8-C10-S11-C12 -67°,0.36
4,C1-C2-C3-C4 100°; C5-C6-N7-C8 -1°; C6-N7-C8-O9 1°; N7-C8-C10-S11 30°; C8-C10-S11-C12 65°,0.58
5,C1-C2-C3-C4 89°; C5-C6-N7-C8 -179°; C6-N7-C8-O9 0°; N7-C8-C10-S11 -28°; C8-C10-S11-C12 -68°,1.16